Enthalpies of isomers (computed, gas phase, 298.15 K):

C9H14O3 (±0.01 eV)

| isomer | relative enthalpy (eV) |
| --- | --- |
| CC(=O)O[C@@H]1CCCC[C@@H]1C=O | 0.004 |
| CC(=O)O[C@@H]1CCCC[C@H]1C=O | 0.000 |

C16H19N5O (±0.014 eV)

| isomer | relative enthalpy (eV) |
| --- | --- |
| N#C[C@@H]1CC[C@@]23NN[C@@H](CC(=O)c4ccncn4)[C@@H]2C[C@@H]3C1 | 0.386 |
| N#C[C@@H]1CC[C@@]23NN[C@@H](CC(=O)c4ccncn4)[C@@H]2C[C@H]3C1 | 0.081 |
| N#C[C@@H]1CC[C@@]23NN[C@H](CC(=O)c4ccncn4)[C@@H]2C[C@H]3C1 | 0.000 |

C8H13NO3 (±0.02 eV)

| isomer | relative enthalpy (eV) |
| --- | --- |
| COC[C@@H]1C=CCC[C@H]1[N+](=O)[O-] | 3.657 |
| CC(=O)N[C@@H]1CC[C@H]1OC(C)=O | 0.000 |

C8H15N (±0.008 eV)

| isomer | relative enthalpy (eV) |
| --- | --- |
| CCC/N=C\CC1CC1 | 0.147 |
| CCC/N=C/CC1CC1 | 0.000 |

C15H20N4O4S (±0.015 eV)

| isomer | relative enthalpy (eV) |
| --- | --- |
| C[C@@]1(COc2nnc3ccc(CO)nc3n2)CCC[C@@H]1S(C)(=O)=O | 0.070 |
| C[C@@]1(COc2nnc3ccc(CO)nc3n2)CCC[C@H]1S(C)(=O)=O | 0.000 |

C5H9FN2O2 (±0.009 eV)

| isomer | relative enthalpy (eV) |
| --- | --- |
| CN(/C=C\CF)C[N+](=O)[O-] | 0.164 |
| CN(/C=C/CF)C[N+](=O)[O-] | 0.000 |

C10H20N4O2 (±0.03 eV)

| isomer | relative enthalpy (eV) |
| --- | --- |
| NC[C@@]12CCCC[C@]1(NN)[C@@H]([N+](=O)[O-])CC2 | 1.860 |
| CC[C@@H]1C[C@]2([N+](=O)[O-])CNCCCN[C@@H]2N1 | 1.459 |
| CCO[C@@H](COc1nnc[nH]1)N(C)C(C)C | 0.000 |

C15H14 (±0.011 eV)

| isomer | relative enthalpy (eV) |
| --- | --- |
| Cc1ccc([C@@H]2C=CC3=CC=C[C@@H]32)cc1 | 0.021 |
| Cc1ccc([C@@H]2C=CC3=CC=C[C@H]32)cc1 | 0.000 |